**Bond strengths of CSc1cccc(O)n1, computed (isolated molecules, 298.15 K, machine-learned potential, ±2 kJ/mol)**

bond,radicals formed,bond dissociation enthalpy (kJ/mol)
C-S,methyl radical ([CH3]) + Oc1cccc([S])n1,303
C-S,C[S] + Oc1ccc[c]n1,356
O-H,CSc1cccc([O])n1 + hydrogen atom ([H]),388
C-H,[CH2]Sc1cccc(O)n1 + hydrogen atom ([H]),396
C-H,CSc1c[c]cc(O)n1 + hydrogen atom ([H]),471
C-O,CSc1ccc[c]n1 + hydroxyl radical ([OH]),480
C-H,CSc1[c]ccc(O)n1 + hydrogen atom ([H]),482
C-H,CSc1cc[c]c(O)n1 + hydrogen atom ([H]),484